Computed electron affinities of radicals (gas phase, 298.15 K, ±0.02 eV):

radical: anion | electron affinity (eV)
Oc1nc2ccc([S])cc2[nH]1: Oc1nc2ccc([S-])cc2[nH]1 | 2.233
[O]c1nc2ccc(Cc3ccccc3)cc2[nH]1: [O-]c1nc2ccc(Cc3ccccc3)cc2[nH]1 | 2.718
[O]c1nc2ccc(S)cc2[nH]1: [O-]c1nc2ccc(S)cc2[nH]1 | 2.832
OC1=Nc2ccc(Cc3ccccc3)cc2[N]1: Oc1nc2ccc(Cc3ccccc3)cc2[n-]1 | 3.020
OC1=Nc2ccc(S)cc2[N]1: Oc1nc2ccc(S)cc2[n-]1 | 3.096